# Computed isomers (gas phase, 298.15 K, machine-learned potential, ±1 kJ/mol)

## C5H5FO

isomer,ΔH relative to the lowest isomer listed (kJ/mol)
O=C/C=C/C=C\F,0.0
O=C/C=C/C=C/F,1.1
O=C/C=C\C=C/F,11.0
O=C/C=C\C=C\F,11.9

## C10H15NOSi

isomer,ΔH relative to the lowest isomer listed (kJ/mol)
C[Si](C)(C)/C=C/C=N/c1ccco1,0.0
C[Si](C)(C)/C=C\C=N\c1ccco1,7.7
C[Si](C)(C)/C=C/C=N\c1ccco1,16.2
C[Si](C)(C)/C=C\C=N/c1ccco1,27.2

## C16H29N5O

isomer,ΔH relative to the lowest isomer listed (kJ/mol)
CC(C)[C@H]1CC[C@H](CN)CN[C@@H]2C[C@H](Oc3nnc[nH]3)C[C@@H]21,0.0
CC(C)[C@H]1CC[C@H](CN)CN[C@H]2C[C@H](Oc3nnc[nH]3)C[C@H]21,1.0
CC(C)[C@H]1CC[C@@H](CN)CN[C@H]2C[C@H](Oc3nnc[nH]3)C[C@H]21,2.0
CC(C)[C@H]1CC[C@H](CN)CN[C@@H]2C[C@@H](Oc3nnc[nH]3)C[C@@H]21,2.3